**Conformers, calculated (isolated molecules, atoms numbered as in the SMILES, hydrogens last, ±0.4 kJ/mol)**

CC(=O)CCC(=S)OCCc1ccccc1

conformer,shape,energy above the lowest (kJ/mol)
1,C1-C2-C4-C5 178°; C2-C4-C5-C6 173°; C4-C5-C6-S7 104°; C5-C6-O8-C9 168°; C6-O8-C9-C10 -159°,0.00
2,C1-C2-C4-C5 165°; C2-C4-C5-C6 -66°; C4-C5-C6-S7 -42°; C5-C6-O8-C9 179°; C6-O8-C9-C10 163°,1.49
3,C1-C2-C4-C5 -174°; C2-C4-C5-C6 58°; C4-C5-C6-S7 -147°; C5-C6-O8-C9 -174°; C6-O8-C9-C10 90°,1.65
4,C1-C2-C4-C5 173°; C2-C4-C5-C6 177°; C4-C5-C6-S7 96°; C5-C6-O8-C9 179°; C6-O8-C9-C10 85°,4.84
5,C1-C2-C4-C5 179°; C2-C4-C5-C6 178°; C4-C5-C6-S7 98°; C5-C6-O8-C9 178°; C6-O8-C9-C10 -179°,5.86

CC(=O)CCC(=S)OCF

conformer,shape,energy above the lowest (kJ/mol)
1,C1-C2-C4-C5 178°; C2-C4-C5-C6 177°; C4-C5-C6-S7 100°; C5-C6-O8-C9 175°; C6-O8-C9-F10 -82°,0.00
2,C1-C2-C4-C5 175°; C2-C4-C5-C6 -59°; C4-C5-C6-S7 156°; C5-C6-O8-C9 179°; C6-O8-C9-F10 -178°,1.08
3,C1-C2-C4-C5 178°; C2-C4-C5-C6 -61°; C4-C5-C6-S7 155°; C5-C6-O8-C9 179°; C6-O8-C9-F10 -177°,1.17
4,C1-C2-C4-C5 174°; C2-C4-C5-C6 178°; C4-C5-C6-S7 104°; C5-C6-O8-C9 -180°; C6-O8-C9-F10 81°,1.94
5,C1-C2-C4-C5 144°; C2-C4-C5-C6 -82°; C4-C5-C6-S7 -130°; C5-C6-O8-C9 -177°; C6-O8-C9-F10 84°,2.51

19
CC(=O)CCC(=S)OCF conformer 1, 0.00 kJ/mol
C 0.2592 -3.2482 -0.6375
C 0.9607 -1.9152 -0.6321
O 2.0430 -1.7528 -1.1492
C 0.2315 -0.7820 0.0583
C 1.0445 0.5083 0.0638
C 0.2468 1.6093 0.6898
S 0.4095 2.1312 2.2172
O -0.6571 2.0654 -0.2108
C -1.5851 3.0314 0.1963
F -2.6227 2.4179 0.8347
H -0.7147 -3.1538 -1.1182
H 0.8621 -3.9814 -1.1630
H 0.0818 -3.5777 0.3862
H -0.0039 -1.0910 1.0799
H -0.7279 -0.6356 -0.4441
H 1.9645 0.3670 0.6218
H 1.2958 0.7816 -0.9604
H -1.1287 3.7399 0.8819
H -1.9594 3.4857 -0.7145

19
CC(=O)CCC(=S)OCF conformer 2, 1.08 kJ/mol
C 1.5880 0.0854 -2.2557
C 1.3247 0.0327 -0.7751
O 1.6323 -0.9238 -0.0985
C 0.6426 1.2386 -0.1643
C 0.3064 1.0387 1.3042
C -0.6057 -0.1278 1.5778
S -0.6900 -0.9182 2.9987
O -1.3709 -0.3914 0.5155
C -2.2603 -1.4860 0.6142
F -2.8725 -1.5452 -0.5936
H 2.1609 0.9773 -2.5092
H 2.1262 -0.8041 -2.5663
H 0.6393 0.1470 -2.7895
H -0.2476 1.4658 -0.7521
H 1.3105 2.0960 -0.2770
H 1.2045 0.8886 1.8969
H -0.1916 1.9304 1.6906
H -1.6997 -2.4008 0.7913
H -2.9972 -1.3035 1.3920

19
CC(=O)CCC(=S)OCF conformer 3, 1.17 kJ/mol
C 0.0659 -1.2346 -2.5082
C 0.4964 -0.2753 -1.4317
O 1.5888 -0.3342 -0.9122
C -0.5131 0.7755 -1.0217
C -0.0056 1.6725 0.0948
C 0.3302 0.9470 1.3704
S 1.3889 1.4831 2.4845
O -0.3971 -0.1665 1.4878
C -0.1685 -0.9720 2.6263
F -0.9806 -2.0443 2.4611
H -0.8274 -1.7710 -2.1876
H 0.8640 -1.9389 -2.7181
H -0.1938 -0.6866 -3.4141
H -1.4358 0.2677 -0.7382
H -0.7536 1.3770 -1.9017
H 0.8862 2.2130 -0.2102
H -0.7672 2.4156 0.3410
H -0.4479 -0.4350 3.5294
H 0.8701 -1.2929 2.6483

19
CC(=O)CCC(=S)OCF conformer 4, 1.94 kJ/mol
C 2.2983 1.9461 1.4852
C 1.1114 1.0350 1.6599
O 0.5528 0.9005 2.7249
C 0.6563 0.2893 0.4230
C -0.4584 -0.7060 0.7246
C -0.9014 -1.3895 -0.5320
S -0.5111 -2.9054 -0.9587
O -1.6396 -0.5262 -1.2702
C -2.1610 -0.9635 -2.4948
F -3.3009 -1.6753 -2.2733
H 3.1835 1.3483 1.2657
H 2.4619 2.5179 2.3927
H 2.1442 2.6167 0.6404
H 1.5192 -0.2183 -0.0157
H 0.3284 1.0280 -0.3125
H -0.1130 -1.4512 1.4338
H -1.3056 -0.1786 1.1618
H -1.4492 -1.6033 -3.0093
H -2.4158 -0.0644 -3.0455